Tautomers (calculated, gas phase, 298.15 K, from a machine-learned potential, ±0.4 kcal/mol)

tautomer A	tautomer B	ΔH (A to B) (kcal/mol)	ΔG (A to B) (kcal/mol)	B at equilibrium (%)
CN=c1[nH]nc(NO)o1	CNc1nnc(NO)o1	-6.9	-6.5	>99
CNc1n[nH]c(=NO)o1	CNc1nnc(NO)o1	-2.9	-2.9	>99
CNc1nc(=S)[nH][nH]1	CNc1nnc(S)[nH]1	-1.6	-2.4	98
CNc1n[nH]c(S)n1	CNc1nnc(S)[nH]1	8.0	8.1	<1
CNc1n[nH]c(=S)[nH]1	CNc1nnc(S)[nH]1	10.7	9.9	<1
CN=c1nc(O)cn[nH]1	CNc1nncc(O)n1	-9.5	-9.1	>99
CNc1nncc(=O)[nH]1	CNc1nncc(O)n1	-1.8	-1.9	96
CN=C1N=NCC(O)=N1	CNc1nncc(O)n1	-28.3	-28.2	>99
CN=c1[nH]ncc(=O)[nH]1	CNc1nncc(O)n1	-1.4	-1.4	91
CN=c1[nH]occ1Cl	CNc1nocc1Cl	-20.5	-20.5	>99
CNc1nc(=S)s[nH]1	CNc1nsc(S)n1	-8.9	-9.0	>99
CNc1nsc(=S)[nH]1	CNc1nsc(S)n1	0.2	-0.3	61
CN=c1[nH]sc(=S)[nH]1	CNc1nsc(S)n1	-12.6	-12.9	>99
CN=c1o[nH]nc1F	CNc1onnc1F	-13.9	-13.9	>99
COC(O)=C1CC1N	COC(=O)C1CC1N	-39.0	-38.6	>99
COC(O)=C1CC1NO	COC(=O)C1CC1NO	-37.3	-37.0	>99